# Reaction energies, computed (isolated molecules, 298.15 K, ±2 kJ/mol)

reaction: ΔH (kJ/mol), ΔG (kJ/mol)
- CC(=O)C(N)C(=O)O + ClCl → CC(=O)C(N)(Cl)C(=O)O + Cl: -115, -109
- CC(=O)C(N)C(=O)O + ClCl → NC(C(=O)O)C(=O)CCl + Cl: -101, -97
- CC(=O)C(N)C(=O)O + [H][H] → CC(O)C(N)C(=O)O: -61, -24
- CC(=O)C(N)C(=O)O + CO → COC(=O)C(N)C(C)=O + O: -9, -6
- CC(=O)C(N)C(=O)O + CN → CNC(=O)C(N)C(C)=O + O: -38, -36
- CC(=O)C(N)C(=O)O + CN → CN=C(C)C(N)C(=O)O + O: -7, -2
- CC(=O)C(N)C(=O)O + O → CC(O)(O)C(N)C(=O)O: -32, 21
- CC(=O)C(N)C(=O)O + C → CC + NC(C=O)C(=O)O: 44, 43
- CC(=O)OC(N)C(=O)O + ClCl → NC(OC(=O)CCl)C(=O)O + Cl: -92, -90
- CC(=O)OC(N)C(=O)O + CO → COC(=O)C(N)OC(C)=O + O: -22, -21
- CC(=O)OC(N)C(=O)O + C → CC(=O)O + CC(=O)OCN: 4, -13
- CC(=O)OC(N)C(=O)O + CN → CNC(=O)C(N)OC(C)=O + O: -45, -45
- CC(=O)OC(N)C(=O)O + O → CC(=O)O + NC(O)C(=O)O: 0, -8
- CC(=O)OC(N)C(=O)O + ClCl → CC(=O)OC(N)(Cl)C(=O)O + Cl: -112, -111
- CC(=O)OC(N)C(=O)O → CC(=O)OCN + O=C=O: -34, -85
- CC(C)(C)C(N)C(=O)O + ClCl → CC(C)(C)C(N)(Cl)C(=O)O + Cl: -125, -121
- CC(C)(C)C(N)C(=O)O + ClCl → CC(C)(CCl)C(N)C(=O)O + Cl: -119, -113
- CC(C)(C)C(N)C(=O)O + C → CC(=O)O + CC(C)(C)CN: 14, 1
- CC(C)(C)C(N)C(=O)O → CC(C)(C)CN + O=C=O: -24, -71
- CC(C)(C)C(N)C(=O)O + CN → CNC(=O)C(N)C(C)(C)C + O: -33, -30
- CC(C)(C)C(N)C(=O)O + CO → COC(=O)C(N)C(C)(C)C + O: -22, -17
- CC(C)C(N)C(=O)O + ClCl → CC(CCl)C(N)C(=O)O + Cl: -124, -123
- CC(C)C(N)C(=O)O + C → CC(C)C + NCC(=O)O: 19, 9
- CC(C)C(N)C(=O)O + CN → CNC(=O)C(N)C(C)C + O: -36, -34
- CC(C)C(N)C(=O)O + CO → COC(=O)C(N)C(C)C + O: -21, -18
- CC(C)C(N)C(=O)O + ClCl → CC(C)C(N)(Cl)C(=O)O + Cl: -132, -129
- CC(C)C(N)C(=O)O → CC(C)CN + O=C=O: -19, -66
- CN(C)C(N)C(=O)O + CN → CNC(=O)C(N)N(C)C + O: -46, -43
- CN(C)C(N)C(=O)O → CN(C)CN + O=C=O: -28, -73
- CN(C)C(N)C(=O)O + ClCl → CN(C)C(N)(Cl)C(=O)O + Cl: -135, -134
- CN(C)C(N)C(=O)O + C → CC(=O)O + CN(C)CN: 10, -2
- CN(C)C(N)C(=O)O + ClCl → CN(CCl)C(N)C(=O)O + Cl: -135, -134
- CN(C)C(N)C(=O)O + C → CC(N)N(C)C + O=CO: 32, 23
- CN(C)C(N)C(=O)O + CO → COC(=O)C(N)N(C)C + O: -22, -17
- COC(N)C(=O)O + CN → CNC(=O)C(N)OC + O: -42, -40
- COC(N)C(=O)O + CO → COC(=O)C(N)OC + O: -21, -16
- COC(N)C(=O)O + C → CC(=O)O + COCN: 5, -6
- COC(N)C(=O)O + ClCl → COC(N)(Cl)C(=O)O + Cl: -132, -128
- COC(N)C(=O)O + ClCl → NC(OCCl)C(=O)O + Cl: -132, -129
- COC(N)C(=O)O → COCN + O=C=O: -33, -77
- COC(N)C(=O)O + C → COC(C)N + O=CO: 20, 12
- CONC(O)C(=O)O → CONC(=O)C(=O)O + [H][H]: 33, -3
- CONC(O)C(=O)O + C → CONC(C)O + O=CO: 15, 6
- CONC(O)C(=O)O + CO → CONC(O)C(=O)OC + O: -22, -17
- CONC(O)C(=O)O + C → CC(=O)O + CONCO: 6, -6
- CONC(O)C(=O)O + CN → CNC(=O)C(O)NOC + O: -41, -39
- CONC(O)C(=O)O + ClCl → CONC(O)(Cl)C(=O)O + Cl: -128, -122
- CONC(O)C(=O)O → CONCO + O=C=O: -32, -78
- CONC(O)C(=O)O + ClCl → O=C(O)C(O)NOCCl + Cl: -127, -123
- CP(C)C(N)C(=O)O + CO → COC(=O)C(N)P(C)C + O: -16, -14
- CP(C)C(N)C(=O)O + CN → CNC(=O)C(N)P(C)C + O: -36, -35
- CP(C)C(N)C(=O)O + ClCl → CP(CCl)C(N)C(=O)O + Cl: -107, -105
- CP(C)C(N)C(=O)O + C → CC(N)P(C)C + O=CO: 45, 34
- CP(C)C(N)C(=O)O → CP(C)CN + O=C=O: -14, -63
- CP(C)C(N)C(=O)O + ClCl → CP(C)C(N)(Cl)C(=O)O + Cl: -120, -117
- CP(C)C(N)C(=O)O + C → CC(=O)O + CP(C)CN: 24, 9
- CS(=O)C(NS)C(=O)O + ClCl → CS(=O)C(Cl)(NS)C(=O)O + Cl: -99, -95
- CS(=O)C(NS)C(=O)O + CO → COC(=O)C(NS)S(C)=O + O: -3, 0
- CS(=O)C(NS)C(=O)O + C → CC(NS)S(C)=O + O=CO: 35, 25
- CS(=O)C(NS)C(=O)O + C → CC(=O)O + CS(=O)CNS: 19, 5
- CS(=O)C(NS)C(=O)O → CS(=O)CNS + O=C=O: -19, -67
- CS(=O)C(NS)C(=O)O + CN → CNC(=O)C(NS)S(C)=O + O: -44, -42
- CS(=O)C(NS)C(=O)O + ClCl → O=C(O)C(NS)S(=O)CCl + Cl: -93, -92
- CSC(N)C(=O)O + OO → CS(=O)C(N)C(=O)O + O: -231, -221
- CSC(N)C(=O)O + CN → CNC(=O)C(N)SC + O: -37, -34
- CSC(N)C(=O)O → CSCN + O=C=O: -25, -71
- CSC(N)C(=O)O + ClCl → NC(SCCl)C(=O)O + Cl: -108, -102
- CSC(N)C(=O)O + ClCl → CSC(N)(Cl)C(=O)O + Cl: -121, -117
- CSC(N)C(=O)O + C → CSC(C)N + O=CO: 31, 22
- CSC(N)C(=O)O + CO → COC(=O)C(N)SC + O: -22, -18
- CSC(N)C(=O)O + C → CC(=O)O + CSCN: 13, 1
- CSNC(O)C(=O)O + ClCl → CSNC(O)(Cl)C(=O)O + Cl: -126, -122
- CSNC(O)C(=O)O + C → CC(=O)O + CSNCO: 11, -3
- CSNC(O)C(=O)O + CN → CNC(=O)C(O)NSC + O: -49, -47
- CSNC(O)C(=O)O → CSNCO + O=C=O: -27, -74
- CSNC(O)C(=O)O → CSNC(=O)C(=O)O + [H][H]: 17, -21
- CSNC(O)C(=O)O + C → CSNC(C)O + O=CO: 21, 10
- CSNC(O)C(=O)O + ClCl → O=C(O)C(O)NSCCl + Cl: -112, -110
- CSNC(O)C(=O)O + CO → COC(=O)C(O)NSC + O: -21, -17
- N#CC(N)C(=O)O + CN → CNC(=O)C(N)C#N + O: -42, -39
- N#CC(N)C(=O)O + ClCl → N#CC(N)(Cl)C(=O)O + Cl: -105, -102
- N#CC(N)C(=O)O + CO → COC(=O)C(N)C#N + O: -24, -19
- N#CC(N)C(=O)O → N#CCN + O=C=O: -44, -88
- N#CC(N)C(=O)O + C → C#N + CC(N)C(=O)O: 8, 6
- N#CC(N)C(=O)O + O → NC(=O)C(N)C(=O)O: -118, -66
- N#CC(N)C(=O)O + C → CC(=O)O + N#CCN: -6, -17